## Enthalpies of homolysis, calculated (gas phase, 298.15 K, machine-learned potential, ±0.6 kcal/mol)

### O=C(O)CC(=O)Nc1ccccc1

{"bond": "C-O", "radicals_formed": "O=[C]CC(=O)Nc1ccccc1 + [OH]", "enthalpy_of_homolysis_kcal_per_mol": 110.5}
{"bond": "C-C", "radicals_formed": "O=[C]O + [CH2]C(=O)Nc1ccccc1", "enthalpy_of_homolysis_kcal_per_mol": 89.4}
{"bond": "C-C", "radicals_formed": "[CH2]C(=O)O + O=[C]Nc1ccccc1", "enthalpy_of_homolysis_kcal_per_mol": 84.0}
{"bond": "C-N", "radicals_formed": "O=[C]CC(=O)O + [NH]c1ccccc1", "enthalpy_of_homolysis_kcal_per_mol": 87.1}
{"bond": "C-N", "radicals_formed": "[NH]C(=O)CC(=O)O + [c]1ccccc1", "enthalpy_of_homolysis_kcal_per_mol": 112.7}
{"bond": "O-H", "radicals_formed": "[O]C(=O)CC(=O)Nc1ccccc1 + [H]", "enthalpy_of_homolysis_kcal_per_mol": 111.9}
{"bond": "C-H", "radicals_formed": "O=C(O)[CH]C(=O)Nc1ccccc1 + [H]", "enthalpy_of_homolysis_kcal_per_mol": 92.2}
{"bond": "N-H", "radicals_formed": "O=C(O)CC(=O)[N]c1ccccc1 + [H]", "enthalpy_of_homolysis_kcal_per_mol": 100.6}
{"bond": "C-H", "radicals_formed": "O=C(O)CC(=O)Nc1[c]cccc1 + [H]", "enthalpy_of_homolysis_kcal_per_mol": 113.4}
{"bond": "C-H", "radicals_formed": "O=C(O)CC(=O)Nc1c[c]ccc1 + [H]", "enthalpy_of_homolysis_kcal_per_mol": 112.5}
{"bond": "C-H", "radicals_formed": "O=C(O)CC(=O)Nc1cc[c]cc1 + [H]", "enthalpy_of_homolysis_kcal_per_mol": 113.4}

### CS(=O)(=O)c1ccc2cc(S)oc2c1

{"bond": "C-S", "radicals_formed": "[CH3] + O=[S](=O)c1ccc2cc(S)oc2c1", "enthalpy_of_homolysis_kcal_per_mol": 71.8}
{"bond": "C-S", "radicals_formed": "C[S](=O)=O + Sc1cc2cc[c]cc2o1", "enthalpy_of_homolysis_kcal_per_mol": 83.6}
{"bond": "C-S", "radicals_formed": "CS(=O)(=O)c1ccc2c[c]oc2c1 + [SH]", "enthalpy_of_homolysis_kcal_per_mol": 94.8}
{"bond": "C-H", "radicals_formed": "[CH2]S(=O)(=O)c1ccc2cc(S)oc2c1 + [H]", "enthalpy_of_homolysis_kcal_per_mol": 104.1}
{"bond": "C-H", "radicals_formed": "CS(=O)(=O)c1[c]cc2cc(S)oc2c1 + [H]", "enthalpy_of_homolysis_kcal_per_mol": 115.0}
{"bond": "C-H", "radicals_formed": "CS(=O)(=O)c1c[c]c2cc(S)oc2c1 + [H]", "enthalpy_of_homolysis_kcal_per_mol": 114.1}
{"bond": "C-H", "radicals_formed": "CS(=O)(=O)c1ccc2[c]c(S)oc2c1 + [H]", "enthalpy_of_homolysis_kcal_per_mol": 121.1}
{"bond": "S-H", "radicals_formed": "CS(=O)(=O)c1ccc2cc([S])oc2c1 + [H]", "enthalpy_of_homolysis_kcal_per_mol": 75.1}
{"bond": "C-H", "radicals_formed": "CS(=O)(=O)c1[c]c2oc(S)cc2cc1 + [H]", "enthalpy_of_homolysis_kcal_per_mol": 117.0}

### COC(=O)C(C)CCN

{"bond": "C-O", "radicals_formed": "[CH3] + CC(CCN)C([O])=O", "enthalpy_of_homolysis_kcal_per_mol": 87.3}
{"bond": "C-O", "radicals_formed": "C[O] + CC([C]=O)CCN", "enthalpy_of_homolysis_kcal_per_mol": 100.8}
{"bond": "C-C", "radicals_formed": "CO[C]=O + C[CH]CCN", "enthalpy_of_homolysis_kcal_per_mol": 93.0}
{"bond": "C-C", "radicals_formed": "COC(=O)[CH]CCN + [CH3]", "enthalpy_of_homolysis_kcal_per_mol": 83.7}
{"bond": "C-C", "radicals_formed": "C[CH]C(=O)OC + [CH2]CN", "enthalpy_of_homolysis_kcal_per_mol": 83.3}
{"bond": "C-C", "radicals_formed": "[CH2]C(C)C(=O)OC + [CH2]N", "enthalpy_of_homolysis_kcal_per_mol": 83.7}
{"bond": "C-N", "radicals_formed": "[CH2]CC(C)C(=O)OC + [NH2]", "enthalpy_of_homolysis_kcal_per_mol": 86.6}
{"bond": "C-H", "radicals_formed": "[CH2]OC(=O)C(C)CCN + [H]", "enthalpy_of_homolysis_kcal_per_mol": 99.2}
{"bond": "C-H", "radicals_formed": "COC(=O)[C](C)CCN + [H]", "enthalpy_of_homolysis_kcal_per_mol": 90.8}
{"bond": "C-H", "radicals_formed": "[CH2]C(CCN)C(=O)OC + [H]", "enthalpy_of_homolysis_kcal_per_mol": 102.6}
{"bond": "C-H", "radicals_formed": "COC(=O)C(C)[CH]CN + [H]", "enthalpy_of_homolysis_kcal_per_mol": 100.2}
{"bond": "C-H", "radicals_formed": "COC(=O)C(C)C[CH]N + [H]", "enthalpy_of_homolysis_kcal_per_mol": 92.7}
{"bond": "N-H", "radicals_formed": "COC(=O)C(C)CC[NH] + [H]", "enthalpy_of_homolysis_kcal_per_mol": 99.8}